**Bond dissociation enthalpies (computed, isolated molecules, 298.15 K, some bonds left out, from a machine-learned potential, ±0.4 kcal/mol)**

CN=C(C)F:

| bond | radicals formed | bond dissociation enthalpy (kcal/mol) |
| --- | --- | --- |
| C-N | [CH3] + CC(=[N])F | 83.2 |
| C-C | CN=[C]F + [CH3] | 98.9 |
| C-F | C[C]=NC + [F] | 119.8 |
| C-H | [CH2]N=C(C)F + [H] | 90.6 |
| C-H | [CH2]C(F)=NC + [H] | 94.4 |

CN=C(C)N:

| bond | radicals formed | bond dissociation enthalpy (kcal/mol) |
| --- | --- | --- |
| C-N | [CH3] + CC(=[N])N | 78.0 |
| C-C | CN=[C]N + [CH3] | 91.0 |
| C-N | C[C]=NC + [NH2] | 95.1 |
| C-H | [CH2]N=C(C)N + [H] | 88.4 |
| C-H | [CH2]C(N)=NC + [H] | 94.7 |
| N-H | CN=C(C)[NH] + [H] | 97.5 |

CN=C(C)N(C)C:

| bond | radicals formed | bond dissociation enthalpy (kcal/mol) |
| --- | --- | --- |
| C-N | [CH3] + CC(=[N])N(C)C | 75.2 |
| C-C | CN=[C]N(C)C + [CH3] | 87.2 |
| C-N | C[C]=NC + C[N]C | 84.3 |
| C-N | C[N]C(C)=NC + [CH3] | 75.4 |
| C-H | [CH2]N=C(C)N(C)C + [H] | 87.1 |
| C-H | [CH2]C(=NC)N(C)C + [H] | 95.0 |
| C-H | [CH2]N(C)C(C)=NC + [H] | 89.9 |

CN=C(C)NC(C)=O:

| bond | radicals formed | bond dissociation enthalpy (kcal/mol) |
| --- | --- | --- |
| C-N | [CH3] + CC(=[N])NC(C)=O | 77.3 |
| C-C | CN=[C]NC(C)=O + [CH3] | 89.1 |
| C-N | C[C]=NC + CC([NH])=O | 98.1 |
| C-N | CN=C(C)[NH] + C[C]=O | 87.0 |
| C-C | CN=C(C)N[C]=O + [CH3] | 87.1 |
| C-H | [CH2]N=C(C)NC(C)=O + [H] | 87.2 |
| C-H | [CH2]C(=NC)NC(C)=O + [H] | 92.7 |
| N-H | CN=C(C)[N]C(C)=O + [H] | 101.5 |
| C-H | [CH2]C(=O)NC(C)=NC + [H] | 98.2 |

CN=C(C)S:

| bond | radicals formed | bond dissociation enthalpy (kcal/mol) |
| --- | --- | --- |
| C-N | [CH3] + CC(=[N])S | 75.5 |
| C-C | CN=[C]S + [CH3] | 88.2 |
| C-S | C[C]=NC + [SH] | 76.6 |
| C-H | [CH2]N=C(C)S + [H] | 88.3 |
| C-H | [CH2]C(S)=NC + [H] | 93.9 |
| S-H | CN=C(C)[S] + [H] | 88.0 |

CN=C(C)S(C)(=O)=O:

| bond | radicals formed | bond dissociation enthalpy (kcal/mol) |
| --- | --- | --- |
| C-N | [CH3] + CC(=[N])S(C)(=O)=O | 73.3 |
| C-C | CN=[C]S(C)(=O)=O + [CH3] | 90.2 |
| C-S | C[C]=NC + C[S](=O)=O | 65.4 |
| C-H | [CH2]N=C(C)S(C)(=O)=O + [H] | 87.8 |
| C-H | [CH2]C(=NC)S(C)(=O)=O + [H] | 93.2 |
| C-H | [CH2]S(=O)(=O)C(C)=NC + [H] | 105.2 |